Bond strengths (computed, isolated molecules, 298.15 K, from a machine-learned potential, ±1.9 kJ/mol)

COc1ccnnn1

bond: radicals formed, bond dissociation enthalpy (kJ/mol)
- C-O: [CH3] + [O]c1ccnnn1, 302
- C-O: C[O] + [c]1ccnnn1, 442
- C-H: [CH2]Oc1ccnnn1 + [H], 417
- C-H: COc1[c]cnnn1 + [H], 472
- C-H: COc1c[c]nnn1 + [H], 457

COc1ccoc1F

- C-O: [CH3] + [O]c1ccoc1F, 237
- C-O: C[O] + Fc1[c]cco1, 432
- C-F: COc1[c]occ1 + [F], 535
- C-H: [CH2]Oc1ccoc1F + [H], 411
- C-H: COc1[c]coc1F + [H], 505
- C-H: COc1c[c]oc1F + [H], 504